Calculated bond dissociation enthalpies (isolated molecules, 298.15 K, some bonds left out, ±0.02 eV):

C=COCC=C[SiH3]

bond: radicals formed, bond dissociation enthalpy (eV)
- C-O: [CH]=C + [O]CC=C[SiH3], 4.374
- C-O: C=C[O] + [CH2]C=C[SiH3], 2.178
- C-C: [CH2]OC=C + [CH]=C[SiH3], 4.192
- C-Si: [CH]=CCOC=C + [SiH3], 4.252
- C-H: [CH]=COCC=C[SiH3] + [H], 4.895
- C-H: C=[C]OCC=C[SiH3] + [H], 4.771
- C-H: C=CO[CH]C=C[SiH3] + [H], 3.547
- C-H: C=COC[C]=C[SiH3] + [H], 4.651
- C-H: C=COCC=[C][SiH3] + [H], 4.520
- Si-H: C=COCC=C[SiH2] + [H], 3.922

COc1ccsc1CN

- C-O: [CH3] + NCc1sccc1[O], 2.482
- C-O: C[O] + NCc1[c]ccs1, 4.399
- C-C: COc1[c]scc1 + [CH2]N, 4.338
- C-N: [CH2]c1sccc1OC + [NH2], 3.012
- C-H: [CH2]Oc1ccsc1CN + [H], 4.225
- C-H: COc1[c]csc1CN + [H], 4.979
- C-H: COc1c[c]sc1CN + [H], 5.091
- C-H: COc1ccsc1[CH]N + [H], 3.391
- N-H: COc1ccsc1C[NH] + [H], 4.374

C#CCN=C=S

- C-C: [C]#C + [CH2]N=C=S, 4.840
- C-N: C#C[CH2] + [N]=C=S, 2.542
- C-H: [C]#CCN=C=S + [H], 5.808
- C-H: C#C[CH]N=C=S + [H], 3.520

NCCOC(=O)C(O)F

- C-N: [NH2] + [CH2]COC(=O)C(O)F, 3.775
- C-C: [CH2]N + [CH2]OC(=O)C(O)F, 3.641
- C-O: NCC[O] + O=[C]C(O)F, 4.431
- C-C: NCCO[C]=O + O[CH]F, 3.916
- C-O: NCCOC(=O)[CH]F + [OH], 4.235
- C-F: NCCOC(=O)[CH]O + [F], 4.448
- N-H: [NH]CCOC(=O)C(O)F + [H], 4.405
- C-H: N[CH]COC(=O)C(O)F + [H], 3.856
- C-H: NC[CH]OC(=O)C(O)F + [H], 4.293
- C-H: NCCOC(=O)[C](O)F + [H], 3.966
- O-H: NCCOC(=O)C([O])F + [H], 4.704